**Calculated conformers of CC[C@H](O)[C@H](c1nc[nH]n1)[C@H](C)[C@@]12CCCC[C@H]1CCCC2 (isolated molecules, atoms numbered as in the SMILES, hydrogens last, from a machine-learned potential, ±0.4 kJ/mol)**

conformer	shape	ΔE (kJ/mol)
1	C1-C2-C3-O4 -59°; C2-C3-O4-H29 178°; C2-C3-C5-C6 -53°; C3-C5-C6-N7 -64°; C3-C5-C11-C12 23°; C11 on C13 axial; C22 on C13 equatorial; C19 on C18 equatorial; C11 on C13 axial; C14 on C13 equatorial; C17 on C18 equatorial	0.00
2	C1-C2-C3-O4 -177°; C2-C3-O4-H29 176°; C2-C3-C5-C6 -154°; C3-C5-C6-N7 -61°; C3-C5-C11-C12 -43°; C11 on C13 axial; C22 on C13 equatorial; C19 on C18 equatorial; C11 on C13 axial; C14 on C13 equatorial; C17 on C18 equatorial; hydrogen bond O4-H···N7 2.15 Å	0.21
3	C1-C2-C3-O4 -66°; C2-C3-O4-H29 52°; C2-C3-C5-C6 31°; C3-C5-C6-N7 -80°; C3-C5-C11-C12 43°; C11 on C13 axial; C22 on C13 equatorial; C19 on C18 equatorial; C11 on C13 axial; C14 on C13 equatorial; C17 on C18 equatorial	6.66
4	C1-C2-C3-O4 -66°; C2-C3-O4-H29 167°; C2-C3-C5-C6 -58°; C3-C5-C6-N7 -32°; C3-C5-C11-C12 -164°; C11 on C13 axial; C22 on C13 equatorial; C19 on C18 equatorial; C11 on C13 axial; C14 on C13 equatorial; C17 on C18 equatorial	8.78
5	C1-C2-C3-O4 -157°; C2-C3-O4-H29 55°; C2-C3-C5-C6 -58°; C3-C5-C6-N7 -69°; C3-C5-C11-C12 19°; C11 on C13 axial; C22 on C13 equatorial; C19 on C18 equatorial; C11 on C13 axial; C14 on C13 equatorial; C17 on C18 equatorial	12.63